**Bonds broken and formed, computed (isolated molecules, 298.15 K, bond dissociation enthalpies in kJ/mol, ±2 kJ/mol)**

O=C(C[N+](=O)[O-])NO + water, O → O=C(CO)NO + O=[NH+][O-]
Broken: C-N in O=C(C[N+](=O)[O-])NO 220.5, O-H in water, O 496.4
Formed: C-O in O=C(CO)NO 375.9, N-H in O=[NH+][O-] 294.5
ΔH = 716.9 - 670.4 = 46.5 kJ/mol

O=C(Cc1ccco1)NO + chlorine, ClCl → O=C(Cc1occc1Cl)NO + hydrogen chloride, Cl
Broken: C-H in O=C(Cc1ccco1)NO 503.7, Cl-Cl in chlorine, ClCl 242.0
Formed: C-Cl in O=C(Cc1occc1Cl)NO 421.2, H-Cl in hydrogen chloride, Cl 431.1
ΔH = 745.7 - 852.3 = -106.6 kJ/mol

O=CCC(=O)NO + methane, C → CC(=O)CC(=O)NO + hydrogen, [H][H]
Broken: C-H in O=CCC(=O)NO 380.1, C-H in methane, C 438.0
Formed: C-C in CC(=O)CC(=O)NO 363.8, H-H in hydrogen, [H][H] 435.4
ΔH = 818.1 - 799.2 = 18.9 kJ/mol